## Computed conformers (gas phase, atoms numbered as in the SMILES, hydrogens last, machine-learned potential, ±0.004 eV)

### CO[C@@]1(F)C[C@@H](S)[C@H]1B(O)OCO[C@@H]1CCC[C@@H]2OCC[C@H]2C1

conformer	shape	energy above the lowest (eV)
1	C1-O2-C3-F4 -61°; C5-C6-S7-H30 -56°; C6-C8-B9-O10 116°; C8-B9-O10-H32 -8°; C8-B9-O11-C12 178°; hydrogen bond O10-H···O2 1.90 Å	0.000
2	C1-O2-C3-F4 -64°; C5-C6-S7-H30 -54°; C6-C8-B9-O10 -28°; C8-B9-O10-H32 170°; C8-B9-O11-C12 173°; hydrogen bond O10-H···O13 2.00 Å	0.148
3	C1-O2-C3-F4 55°; C5-C6-S7-H30 -57°; C6-C8-B9-O10 13°; C8-B9-O10-H32 -10°; C8-B9-O11-C12 -171°	0.155
4	C1-O2-C3-F4 -62°; C5-C6-S7-H30 50°; C6-C8-B9-O10 -39°; C8-B9-O10-H32 -177°; C8-B9-O11-C12 6°	0.159
5	C1-O2-C3-F4 52°; C5-C6-S7-H30 60°; C6-C8-B9-O10 -149°; C8-B9-O10-H32 2°; C8-B9-O11-C12 179°	0.246

### CO[C@@]1(F)C[C@@H](S)[C@H]1B(O)OCO[C@@H]1CCC[C@H]2OCC[C@H]2C1

conformer	shape	energy above the lowest (eV)
1	C1-O2-C3-F4 -64°; C5-C6-S7-H30 169°; C6-C8-B9-O10 104°; C8-B9-O10-H32 4°; C8-B9-O11-C12 -178°; hydrogen bond O10-H···O2 1.91 Å	0.000
2	C1-O2-C3-F4 -59°; C5-C6-S7-H30 51°; C6-C8-B9-O10 102°; C8-B9-O10-H32 -1°; C8-B9-O11-C12 178°; hydrogen bond O10-H···O2 1.93 Å	0.008
3	C1-O2-C3-F4 67°; C5-C6-S7-H30 51°; C6-C8-B9-O10 -112°; C8-B9-O10-H32 1°; C8-B9-O11-C12 -166°	0.111
4	C1-O2-C3-F4 66°; C5-C6-S7-H30 45°; C6-C8-B9-O10 55°; C8-B9-O10-H32 179°; C8-B9-O11-C12 166°	0.307

### C#C[C@@H](O)C(=O)Cc1ccc(F)cc1

conformer	shape	energy above the lowest (eV)
1	C2-C3-O4-H17 119°; C2-C3-C5-O6 -124°; C3-C5-C7-C8 58°; C5-C7-C8-C9 76°; hydrogen bond O4-H···O6 1.98 Å	0.000
2	C2-C3-O4-H17 119°; C2-C3-C5-O6 -124°; C3-C5-C7-C8 53°; C5-C7-C8-C9 75°; hydrogen bond O4-H···O6 1.98 Å	0.001
3	C2-C3-O4-H17 117°; C2-C3-C5-O6 -123°; C3-C5-C7-C8 -110°; C5-C7-C8-C9 116°; hydrogen bond O4-H···O6 2.00 Å	0.038
4	C2-C3-O4-H17 114°; C2-C3-C5-O6 -120°; C3-C5-C7-C8 -180°; C5-C7-C8-C9 -85°; hydrogen bond O4-H···O6 1.98 Å	0.055
5	C2-C3-O4-H17 39°; C2-C3-C5-O6 72°; C3-C5-C7-C8 63°; C5-C7-C8-C9 -121°	0.129

### CN(/C=C/c1ccc(C#N)cc1)CS(C)(=O)=O

conformer	shape	energy above the lowest (eV)
1	C1-N2-C3-C4 0°; C3-C4-C5-C6 20°; C1-N2-C13-S14 -72°; N2-C13-S14-C15 -64°	0.000
2	C1-N2-C3-C4 0°; C3-C4-C5-C6 -163°; C1-N2-C13-S14 -71°; N2-C13-S14-C15 -62°	0.000
3	C1-N2-C3-C4 5°; C3-C4-C5-C6 -160°; C1-N2-C13-S14 96°; N2-C13-S14-C15 -53°	0.070
4	C1-N2-C3-C4 175°; C3-C4-C5-C6 -175°; C1-N2-C13-S14 -79°; N2-C13-S14-C15 -63°	0.073
5	C1-N2-C3-C4 -4°; C3-C4-C5-C6 18°; C1-N2-C13-S14 -77°; N2-C13-S14-C15 178°	0.086

### CN(/C=C\c1ccc(C#N)cc1)CS(C)(=O)=O

conformer	shape	energy above the lowest (eV)
1	C1-N2-C3-C4 -24°; C3-C4-C5-C6 147°; C1-N2-C13-S14 86°; N2-C13-S14-C15 71°	0.000
2	C1-N2-C3-C4 172°; C3-C4-C5-C6 150°; C1-N2-C13-S14 77°; N2-C13-S14-C15 84°	0.056
3	C1-N2-C3-C4 -163°; C3-C4-C5-C6 -67°; C1-N2-C13-S14 69°; N2-C13-S14-C15 152°	0.141
4	C1-N2-C3-C4 6°; C3-C4-C5-C6 75°; C1-N2-C13-S14 71°; N2-C13-S14-C15 63°	0.142

### COc1ccc(NCC(=O)O)cc1

conformer	shape	energy above the lowest (eV)
1	C1-O2-C3-C4 -1°; C5-C6-N7-C8 -21°; C6-N7-C8-C9 -161°; N7-C8-C9-O10 13°; C8-C9-O11-H22 -178°	0.000
2	C1-O2-C3-C4 -179°; C5-C6-N7-C8 -23°; C6-N7-C8-C9 -159°; N7-C8-C9-O10 13°; C8-C9-O11-H22 -178°	0.010
3	C1-O2-C3-C4 180°; C5-C6-N7-C8 156°; C6-N7-C8-C9 89°; N7-C8-C9-O10 -165°; C8-C9-O11-H22 -4°	0.022
4	C1-O2-C3-C4 -180°; C5-C6-N7-C8 -30°; C6-N7-C8-C9 92°; N7-C8-C9-O10 -166°; C8-C9-O11-H22 -3°	0.038
5	C1-O2-C3-C4 0°; C5-C6-N7-C8 51°; C6-N7-C8-C9 73°; N7-C8-C9-O10 16°; C8-C9-O11-H22 -177°	0.056